**Conformers, computed (gas phase, atoms numbered as in the SMILES, hydrogens last, ±0.4 kJ/mol)**

**COC(=O)CC(=O)O[C@H](C)COc1ccccc1**

conformer: shape | energy above the lowest (kJ/mol)
1: C1-O2-C3-O4 1°; O2-C3-C5-C6 52°; C3-C5-C6-O7 -129°; C5-C6-O8-C9 -179°; C6-O8-C9-C10 -84° | 0.00
2: C1-O2-C3-O4 -4°; O2-C3-C5-C6 -69°; C3-C5-C6-O7 162°; C5-C6-O8-C9 179°; C6-O8-C9-C10 -78° | 3.06
3: C1-O2-C3-O4 -1°; O2-C3-C5-C6 175°; C3-C5-C6-O7 103°; C5-C6-O8-C9 173°; C6-O8-C9-C10 -154° | 3.91
4: C1-O2-C3-O4 4°; O2-C3-C5-C6 81°; C3-C5-C6-O7 2°; C5-C6-O8-C9 -178°; C6-O8-C9-C10 -86° | 6.56
5: C1-O2-C3-O4 4°; O2-C3-C5-C6 87°; C3-C5-C6-O7 -9°; C5-C6-O8-C9 179°; C6-O8-C9-C10 -85° | 7.46

**COC(=O)CC(=O)O[C@H](C)C[SiH3]**

1: C1-O2-C3-O4 0°; O2-C3-C5-C6 44°; C3-C5-C6-O7 -125°; C5-C6-O8-C9 -179°; C6-O8-C9-C10 -81° | 0.00
2: C1-O2-C3-O4 1°; O2-C3-C5-C6 -176°; C3-C5-C6-O7 -96°; C5-C6-O8-C9 -169°; C6-O8-C9-C10 -156° | 2.81
3: C1-O2-C3-O4 -4°; O2-C3-C5-C6 -81°; C3-C5-C6-O7 -1°; C5-C6-O8-C9 180°; C6-O8-C9-C10 -158° | 2.86
4: C1-O2-C3-O4 -4°; O2-C3-C5-C6 -83°; C3-C5-C6-O7 -2°; C5-C6-O8-C9 179°; C6-O8-C9-C10 -82° | 3.22
5: C1-O2-C3-O4 -4°; O2-C3-C5-C6 -80°; C3-C5-C6-O7 -8°; C5-C6-O8-C9 179°; C6-O8-C9-C10 -82° | 3.30

**COC(=O)CC(=O)O[C@H](C)Cc1ccncc1**

1: C1-O2-C3-O4 0°; O2-C3-C5-C6 -177°; C3-C5-C6-O7 -99°; C5-C6-O8-C9 -173°; C6-O8-C9-C10 -159° | 0.00
2: C1-O2-C3-O4 0°; O2-C3-C5-C6 173°; C3-C5-C6-O7 103°; C5-C6-O8-C9 174°; C6-O8-C9-C10 -79° | 4.34
3: C1-O2-C3-O4 0°; O2-C3-C5-C6 -132°; C3-C5-C6-O7 52°; C5-C6-O8-C9 -180°; C6-O8-C9-C10 -157° | 5.70
4: C1-O2-C3-O4 -4°; O2-C3-C5-C6 -78°; C3-C5-C6-O7 -8°; C5-C6-O8-C9 178°; C6-O8-C9-C10 -83° | 5.78
5: C1-O2-C3-O4 4°; O2-C3-C5-C6 79°; C3-C5-C6-O7 4°; C5-C6-O8-C9 179°; C6-O8-C9-C10 -82° | 5.79

**COC(=O)C[C@H](C)OC(=O)CC(C)(C)C**

1: C1-O2-C3-O4 0°; O2-C3-C5-C6 -138°; C3-C5-C6-C7 -177°; C5-C6-O8-C9 -155°; C6-O8-C9-O10 -2° | 0.00
2: C1-O2-C3-O4 1°; O2-C3-C5-C6 -158°; C3-C5-C6-C7 -176°; C5-C6-O8-C9 -155°; C6-O8-C9-O10 -2° | 4.10
3: C1-O2-C3-O4 1°; O2-C3-C5-C6 -147°; C3-C5-C6-C7 -176°; C5-C6-O8-C9 -159°; C6-O8-C9-O10 0° | 4.33
4: C1-O2-C3-O4 -1°; O2-C3-C5-C6 165°; C3-C5-C6-C7 -69°; C5-C6-O8-C9 -158°; C6-O8-C9-O10 2° | 5.89
5: C1-O2-C3-O4 1°; O2-C3-C5-C6 -157°; C3-C5-C6-C7 -175°; C5-C6-O8-C9 -155°; C6-O8-C9-O10 -1° | 6.05

**COC(=O)C[C@H](C)OC(=O)C[S@@](C)=O**

1: C1-O2-C3-O4 -4°; O2-C3-C5-C6 -147°; C3-C5-C6-C7 -179°; C5-C6-O8-C9 -140°; C6-O8-C9-O10 -7° | 0.00
2: C1-O2-C3-O4 0°; O2-C3-C5-C6 -156°; C3-C5-C6-C7 -176°; C5-C6-O8-C9 -155°; C6-O8-C9-O10 -1° | 8.69
3: C1-O2-C3-O4 7°; O2-C3-C5-C6 60°; C3-C5-C6-C7 -159°; C5-C6-O8-C9 -76°; C6-O8-C9-O10 -5° | 11.20
4: C1-O2-C3-O4 -1°; O2-C3-C5-C6 168°; C3-C5-C6-C7 -70°; C5-C6-O8-C9 -149°; C6-O8-C9-O10 -6° | 11.85
5: C1-O2-C3-O4 1°; O2-C3-C5-C6 -162°; C3-C5-C6-C7 -176°; C5-C6-O8-C9 -149°; C6-O8-C9-O10 -6° | 12.83

**COC(=O)C[C@H](C)OC(=O)C[N+](=O)[O-]**

1: C1-O2-C3-O4 1°; O2-C3-C5-C6 -168°; C3-C5-C6-C7 -176°; C5-C6-O8-C9 -151°; C6-O8-C9-O10 -6° | 0.00
2: C1-O2-C3-O4 -1°; O2-C3-C5-C6 171°; C3-C5-C6-C7 -71°; C5-C6-O8-C9 -79°; C6-O8-C9-O10 -4° | 0.95
3: C1-O2-C3-O4 -1°; O2-C3-C5-C6 174°; C3-C5-C6-C7 -71°; C5-C6-O8-C9 -79°; C6-O8-C9-O10 2° | 1.54
4: C1-O2-C3-O4 0°; O2-C3-C5-C6 -98°; C3-C5-C6-C7 71°; C5-C6-O8-C9 -68°; C6-O8-C9-O10 -11° | 2.85
5: C1-O2-C3-O4 -1°; O2-C3-C5-C6 170°; C3-C5-C6-C7 -71°; C5-C6-O8-C9 -156°; C6-O8-C9-O10 1° | 3.22